Reaction thermochemistry, calculated (isolated molecules, 298.15 K, ±4 kJ/mol):

reaction                                                                                        heat of reaction (kJ/mol)
COC(=O)c1cccc(C=CCOC(C)=O)c1 + O -> COC(=O)c1cccc(CC(O)COC(C)=O)c1                              -39
COC(=O)c1cccc(C=CCOC(C)=O)c1 + O[N+](=O)[O-] -> COC(=O)c1ccc([N+](=O)[O-])c(C=CCOC(C)=O)c1 + O  -108
COC(=O)c1cccc(C=CCOC(C)=O)c1 + ClCl -> COC(=O)c1cc(Cl)cc(C=CCOC(C)=O)c1 + Cl                    -119
COC(=O)c1cccc(C=CCOC(C)=O)c1 + O[N+](=O)[O-] -> COC(=O)c1cc(C=CCOC(C)=O)ccc1[N+](=O)[O-] + O    -97
COC(=O)c1cccc(C=CCOC(C)=O)c1 + ClCl -> COC(=O)c1ccc(Cl)c(C=CCOC(C)=O)c1 + Cl                    -119
COC(=O)c1cccc(C=CCOC(C)=O)c1 + [H][H] -> COC(=O)c1cccc(CCCOC(C)=O)c1                            -116
COC(=O)c1cccc(C=CCOC(C)=O)c1 + ClCl -> COC(=O)c1cccc(C=CCOC(=O)CCl)c1 + Cl                      -95
COC(=O)c1cccc(C=CCOC(C)=O)c1 + Br -> COC(=O)c1cccc(C(Br)CCOC(C)=O)c1                            -65
CSc1cc(N(C)C)ccc1NC(C)=O + OO -> CC(=O)Nc1ccc(N(C)C)cc1S(C)=O + O                               -222
CSc1cc(N(C)C)ccc1NC(C)=O + O -> CC(=O)O + CSc1cc(N(C)C)ccc1N                                    10
CSc1cc(N(C)C)ccc1NC(C)=O + O[N+](=O)[O-] -> CSc1c(NC(C)=O)ccc(N(C)C)c1[N+](=O)[O-] + O          -102
CSc1cc(N(C)C)ccc1NC(C)=O + ClCl -> CSc1cc(N(C)C)cc(Cl)c1NC(C)=O + Cl                            -109
CSc1cc(N(C)C)ccc1NC(C)=O + O[N+](=O)[O-] -> CSc1cc(N(C)C)cc([N+](=O)[O-])c1NC(C)=O + O          -108
CSc1cc(N(C)C)ccc1NC(C)=O + ClCl -> CSc1cc(N(C)CCl)ccc1NC(C)=O + Cl                              -140
CSc1cc(N(C)C)ccc1NC(C)=O + ClCl -> CSc1c(NC(C)=O)ccc(N(C)C)c1Cl + Cl                            -109
CSc1cc(N(C)C)ccc1NC(C)=O + ClCl -> CSc1cc(N(C)C)ccc1NC(=O)CCl + Cl                              -113
CC(=O)NCSCS + C -> CC + O=CNCSCS                                                                38
CC(=O)NCSCS + O -> CC(=O)O + NCSCS                                                              31
CC(=O)NCSCS + OO -> CC(=O)NCS(=O)CS + O                                                         -223
CC(=O)NCSCS + ClCl -> CC(=O)NC(Cl)SCS + Cl                                                      -111
CC(=O)NCSCS + ClCl -> O=C(CCl)NCSCS + Cl                                                        -111